Computed acidities (gas phase, 298.15 K, machine-learned potential, ±1.9 kJ/mol):

NC#CC1CCCCC1

ion formed        atom  deprotonation enthalpy (kJ/mol)
[NH-]C#CC1CCCCC1  N     1522

C1NC2ONCC2CS1

ion formed        atom  deprotonation enthalpy (kJ/mol)
C1NC2O[N-]CC2CS1  N     1565

C=C(C)C1COC1=O

ion formed         atom  deprotonation enthalpy (kJ/mol)
C=C(C)[C-]1COC1=O  C     1475

CCC(=O)CCl

ion formed      atom  deprotonation enthalpy (kJ/mol)
CCC(=O)[CH-]Cl  C     1493
C[CH-]C(=O)CCl  C     1498

CC(=O)NCOC1CS1

ion formed           atom  deprotonation enthalpy (kJ/mol)
CC(=O)[N-]COC1CS1    N     1467
[CH2-]C(=O)NCOC1CS1  C     1542

C=Cc1nc(S)cs1

ion formed        atom  deprotonation enthalpy (kJ/mol)
C=Cc1nc([S-])cs1  S     1413

CC(C)CC(O)C#N

ion formed        atom  deprotonation enthalpy (kJ/mol)
CC(C)CC([O-])C#N  O     1483
CC(C)C[C-](O)C#N  C     1563